Heats of reaction, computed (gas phase, 298.15 K, ±0.019 to 0.04 eV):

{"reaction": "N#CC(O)C(=O)OCCN + C -> CCOC(=O)C(O)C#N + CN", "type": "exchange of groups with methane", "heat_of_reaction_ev": 0.201, "gibbs_energy_of_reaction_ev": 0.114}
{"reaction": "CSc1cscc1Cc1ccccc1 + ClCl -> CSc1cscc1Cc1ccccc1Cl + Cl", "type": "chlorination of the aromatic ring", "heat_of_reaction_ev": -1.258, "gibbs_energy_of_reaction_ev": -1.212}
{"reaction": "N=CC1CO1 + C -> C=N + CC1CO1", "type": "exchange of groups with methane", "heat_of_reaction_ev": 0.312, "gibbs_energy_of_reaction_ev": 0.241}
{"reaction": "CCc1c[nH]c(O)c1 + ClCl -> CC(Cl)c1c[nH]c(O)c1 + Cl", "type": "chlorination of a saturated carbon", "heat_of_reaction_ev": -1.361, "gibbs_energy_of_reaction_ev": -1.324}
{"reaction": "N#CC1CCN([N+](=O)[O-])CC1 + O -> NC(=O)C1CCN([N+](=O)[O-])CC1", "type": "addition of water to the C≡N bond", "heat_of_reaction_ev": -0.742, "gibbs_energy_of_reaction_ev": -0.256}
{"reaction": "COP(C)(=O)OC[SiH3] + O -> CO + CP(=O)(O)OC[SiH3]", "type": "hydrolysis of the phosphate", "heat_of_reaction_ev": 0.098, "gibbs_energy_of_reaction_ev": 0.056}
{"reaction": "N#CC1CCCC(N=[N+]=[N-])C1 + C#C -> N#CC1CCCC(n2ccnn2)C1", "type": "addition of acetylene to the azide", "heat_of_reaction_ev": -2.859, "gibbs_energy_of_reaction_ev": -2.310}
{"reaction": "CC(=O)CCC(=O)C(=O)CF + C#N -> CC(O)(C#N)CCC(=O)C(=O)CF", "type": "addition of hydrogen cyanide to the carbonyl group", "heat_of_reaction_ev": -0.441, "gibbs_energy_of_reaction_ev": 0.118}
{"reaction": "OCC=CCBr + N -> NCC=CCO + Br", "type": "exchange of bromine for amino", "heat_of_reaction_ev": 0.237, "gibbs_energy_of_reaction_ev": 0.257}
{"reaction": "c1ccc(-c2cnccc2C2CC2)cc1 + ClCl -> ClC1CC1c1ccncc1-c1ccccc1 + Cl", "type": "chlorination of a saturated carbon", "heat_of_reaction_ev": -1.236, "gibbs_energy_of_reaction_ev": -1.201}
{"reaction": "COC(=O)C1CCC(C)C1 + ClCl -> COC(=O)C1CC(C)CC1Cl + Cl", "type": "chlorination of a saturated carbon", "heat_of_reaction_ev": -1.346, "gibbs_energy_of_reaction_ev": -1.314}
{"reaction": "O=[N+]([O-])c1c[nH]c(-c2ccccc2)n1 + ClCl -> O=[N+]([O-])c1c[nH]c(-c2ccc(Cl)cc2)n1 + Cl", "type": "chlorination of the aromatic ring", "heat_of_reaction_ev": -1.252, "gibbs_energy_of_reaction_ev": -1.228}